Conformers, calculated (isolated molecules, atoms numbered as in the SMILES, hydrogens last, ±0.1 kcal/mol):

NC(=O)/C=C\[C@@H](O)F

conformer,shape,ΔE (kcal/mol)
1,H9-N1-C2-O3 -8°; N1-C2-C4-C5 -158°; C4-C5-C6-O7 -54°; C5-C6-O7-H14 51°; hydrogen bond O7-H···O3 1.73 Å,0.00
2,H9-N1-C2-O3 1°; N1-C2-C4-C5 167°; C4-C5-C6-O7 74°; C5-C6-O7-H14 -76°; hydrogen bond O7-H···O3 1.98 Å,1.13
3,H9-N1-C2-O3 4°; N1-C2-C4-C5 171°; C4-C5-C6-O7 117°; C5-C6-O7-H14 -166°,2.14
4,H9-N1-C2-O3 -164°; N1-C2-C4-C5 34°; C4-C5-C6-O7 160°; C5-C6-O7-H14 -171°,2.32
5,H9-N1-C2-O3 163°; N1-C2-C4-C5 -32°; C4-C5-C6-O7 85°; C5-C6-O7-H14 178°; hydrogen bond N1-H···O7 2.18 Å,2.67

NC(=O)/C=C/[C@@H](O)S

conformer,shape,ΔE (kcal/mol)
1,H9-N1-C2-O3 -1°; N1-C2-C4-C5 -179°; C4-C5-C6-O7 -6°; C5-C6-O7-H14 167°; C5-C6-S8-H15 -53°,0.00
2,H9-N1-C2-O3 -1°; N1-C2-C4-C5 180°; C4-C5-C6-O7 0°; C5-C6-O7-H14 78°; C5-C6-S8-H15 170°,0.93
3,H9-N1-C2-O3 3°; N1-C2-C4-C5 178°; C4-C5-C6-O7 127°; C5-C6-O7-H14 165°; C5-C6-S8-H15 -54°,1.81
4,H9-N1-C2-O3 -9°; N1-C2-C4-C5 24°; C4-C5-C6-O7 1°; C5-C6-O7-H14 72°; C5-C6-S8-H15 169°,2.38
5,H9-N1-C2-O3 -158°; N1-C2-C4-C5 25°; C4-C5-C6-O7 128°; C5-C6-O7-H14 167°; C5-C6-S8-H15 -55°,2.77

NC(=O)/C=C\[C@@H](O)S

conformer,shape,ΔE (kcal/mol)
1,H9-N1-C2-O3 175°; N1-C2-C4-C5 174°; C4-C5-C6-O7 -37°; C5-C6-O7-H14 57°; C5-C6-S8-H15 -59°; hydrogen bond O7-H···O3 1.75 Å,0.00
2,H9-N1-C2-O3 -1°; N1-C2-C4-C5 -178°; C4-C5-C6-O7 -36°; C5-C6-O7-H14 51°; C5-C6-S8-H15 164°; hydrogen bond O7-H···O3 1.70 Å,0.67
3,H9-N1-C2-O3 -6°; N1-C2-C4-C5 -168°; C4-C5-C6-O7 153°; C5-C6-O7-H14 179°; C5-C6-S8-H15 82°,2.21
4,H9-N1-C2-O3 -173°; N1-C2-C4-C5 -175°; C4-C5-C6-O7 145°; C5-C6-O7-H14 173°; C5-C6-S8-H15 -60°,2.60
5,H9-N1-C2-O3 2°; N1-C2-C4-C5 167°; C4-C5-C6-O7 69°; C5-C6-O7-H14 -73°; C5-C6-S8-H15 175°; hydrogen bond O7-H···O3 1.92 Å,2.60

N[C@@H](O)/C=C/CF

conformer,shape,ΔE (kcal/mol)
1,H8-N1-C2-O3 -69°; N1-C2-O3-H11 66°; N1-C2-C4-C5 -137°; C4-C5-C6-F7 -121°,0.00
2,H8-N1-C2-O3 -65°; N1-C2-O3-H11 71°; N1-C2-C4-C5 10°; C4-C5-C6-F7 122°,0.10
3,H8-N1-C2-O3 -63°; N1-C2-O3-H11 -171°; N1-C2-C4-C5 -113°; C4-C5-C6-F7 1°,0.39
4,H8-N1-C2-O3 -59°; N1-C2-O3-H11 176°; N1-C2-C4-C5 125°; C4-C5-C6-F7 -123°,0.52
5,H8-N1-C2-O3 78°; N1-C2-O3-H11 39°; N1-C2-C4-C5 -127°; C4-C5-C6-F7 -1°,0.75

N[C@@H](O)/C=C\CF

conformer,shape,ΔE (kcal/mol)
1,H8-N1-C2-O3 59°; N1-C2-O3-H11 -176°; N1-C2-C4-C5 148°; C4-C5-C6-F7 57°,0.00
2,H8-N1-C2-O3 -68°; N1-C2-O3-H11 74°; N1-C2-C4-C5 -179°; C4-C5-C6-F7 -144°,0.41
3,H8-N1-C2-O3 -58°; N1-C2-O3-H11 -66°; N1-C2-C4-C5 56°; C4-C5-C6-F7 146°,0.52
4,H8-N1-C2-O3 -74°; N1-C2-O3-H11 -43°; N1-C2-C4-C5 89°; C4-C5-C6-F7 -24°,0.89

N[C@@H](O)/C=C/c1ccco1

conformer,shape,ΔE (kcal/mol)
1,H11-N1-C2-O3 -64°; N1-C2-O3-H14 -172°; N1-C2-C4-C5 -113°; C4-C5-C6-C7 -178°,0.00
2,H11-N1-C2-O3 159°; N1-C2-O3-H14 -38°; N1-C2-C4-C5 -117°; C4-C5-C6-C7 180°,0.13
3,H11-N1-C2-O3 -57°; N1-C2-O3-H14 -67°; N1-C2-C4-C5 -128°; C4-C5-C6-C7 -179°,0.13
4,H11-N1-C2-O3 -73°; N1-C2-O3-H14 -40°; N1-C2-C4-C5 115°; C4-C5-C6-C7 -178°,0.52
5,H11-N1-C2-O3 58°; N1-C2-O3-H14 61°; N1-C2-C4-C5 -10°; C4-C5-C6-C7 -180°,0.76